Conformers (calculated, isolated molecules, atoms numbered as in the SMILES, hydrogens last, machine-learned potential, ±0.1 kcal/mol)

O=C(CC1CC1)NCBr

conformer,shape,relative energy (kcal/mol)
1,O1-C2-C3-C4 -165°; C2-C3-C4-C5 -153°; O1-C2-N7-C8 -10°; C2-N7-C8-Br9 -88°,0.00
2,O1-C2-C3-C4 6°; C2-C3-C4-C5 87°; O1-C2-N7-C8 -168°; C2-N7-C8-Br9 77°,2.54
3,O1-C2-C3-C4 98°; C2-C3-C4-C5 -146°; O1-C2-N7-C8 167°; C2-N7-C8-Br9 -77°,2.98
4,O1-C2-C3-C4 -90°; C2-C3-C4-C5 -27°; O1-C2-N7-C8 -176°; C2-N7-C8-Br9 81°,3.30
5,O1-C2-C3-C4 -82°; C2-C3-C4-C5 -167°; O1-C2-N7-C8 -170°; C2-N7-C8-Br9 76°,3.60

O=C(CC1CC1)NCCO

conformer,shape,relative energy (kcal/mol)
1,O1-C2-C3-C4 165°; C2-C3-C4-C5 153°; O1-C2-N7-C8 -4°; C2-N7-C8-C9 67°; N7-C8-C9-O10 -84°; hydrogen bond O10-H···O1 1.85 Å,0.00
2,O1-C2-C3-C4 77°; C2-C3-C4-C5 30°; O1-C2-N7-C8 -7°; C2-N7-C8-C9 70°; N7-C8-C9-O10 -84°; hydrogen bond O10-H···O1 1.86 Å,1.62
3,O1-C2-C3-C4 61°; C2-C3-C4-C5 156°; O1-C2-N7-C8 -9°; C2-N7-C8-C9 -90°; N7-C8-C9-O10 -62°,2.02
4,O1-C2-C3-C4 58°; C2-C3-C4-C5 85°; O1-C2-N7-C8 1°; C2-N7-C8-C9 127°; N7-C8-C9-O10 59°,2.30
5,O1-C2-C3-C4 -71°; C2-C3-C4-C5 -85°; O1-C2-N7-C8 4°; C2-N7-C8-C9 -142°; N7-C8-C9-O10 -59°,2.40

O=C(CC1CC1)NCCc1ccccc1

conformer,shape,relative energy (kcal/mol)
1,O1-C2-C3-C4 -58°; C2-C3-C4-C5 -89°; O1-C2-N7-C8 6°; C2-N7-C8-C9 76°; N7-C8-C9-C10 58°,0.00
2,O1-C2-C3-C4 96°; C2-C3-C4-C5 -146°; O1-C2-N7-C8 7°; C2-N7-C8-C9 81°; N7-C8-C9-C10 59°,1.38
3,O1-C2-C3-C4 -69°; C2-C3-C4-C5 -156°; O1-C2-N7-C8 5°; C2-N7-C8-C9 -147°; N7-C8-C9-C10 -58°,1.58

O=C(CC1CC1)NCCl

conformer,shape,relative energy (kcal/mol)
1,O1-C2-C3-C4 167°; C2-C3-C4-C5 152°; O1-C2-N7-C8 10°; C2-N7-C8-Cl9 90°,0.00
2,O1-C2-C3-C4 46°; C2-C3-C4-C5 86°; O1-C2-N7-C8 9°; C2-N7-C8-Cl9 91°,1.16
3,O1-C2-C3-C4 -6°; C2-C3-C4-C5 -87°; O1-C2-N7-C8 168°; C2-N7-C8-Cl9 -76°,2.55
4,O1-C2-C3-C4 98°; C2-C3-C4-C5 -146°; O1-C2-N7-C8 167°; C2-N7-C8-Cl9 -76°,2.94
5,O1-C2-C3-C4 -81°; C2-C3-C4-C5 -167°; O1-C2-N7-C8 -170°; C2-N7-C8-Cl9 76°,3.54